## Calculated bond dissociation enthalpy by substituent (gas phase, 298.15 K, ±0.5 kcal/mol)

substituent	molecule	product	bond dissociation enthalpy (kcal/mol)
tert-butyl	CC(C)(C)c1cscc1C(F)(F)F	CC(C)(C)c1cs[c]c1C(F)(F)F + [H]	118.5
cyclopropyl	FC(F)(F)c1cscc1C1CC1	FC(F)(F)c1[c]scc1C1CC1 + [H]	118.9
phenyl	FC(F)(F)c1cscc1-c1ccccc1	FC(F)(F)c1[c]scc1-c1ccccc1 + [H]	119.0
aminomethyl	NCc1cscc1C(F)(F)F	NCc1cs[c]c1C(F)(F)F + [H]	119.0
hydroxymethyl	OCc1cscc1C(F)(F)F	OCc1cs[c]c1C(F)(F)F + [H]	119.2
acetyl	CC(=O)c1cscc1C(F)(F)F	CC(=O)c1cs[c]c1C(F)(F)F + [H]	119.2
bromo	FC(F)(F)c1cscc1Br	FC(F)(F)c1[c]scc1Br + [H]	119.3
nitro	O=[N+]([O-])c1cscc1C(F)(F)F	O=[N+]([O-])c1cs[c]c1C(F)(F)F + [H]	119.6

substituent	molecule	product	bond dissociation enthalpy (kcal/mol)
tert-butyl	CN(CCl)C(=O)CC(C)(C)C	[CH3] + CC(C)(C)CC(=O)[N]CCl	91.8
methyl	CCC(=O)N(C)CCl	CCC(=O)[N]CCl + [CH3]	91.9
ethyl	CCCC(=O)N(C)CCl	CCCC(=O)[N]CCl + [CH3]	92.1
hydroxymethyl	CN(CCl)C(=O)CCO	[CH3] + O=C(CCO)[N]CCl	93.3
fluoro	CN(CCl)C(=O)CF	[CH3] + O=C(CF)[N]CCl	93.4
methylsulfinyl	CN(CCl)C(=O)CS(C)=O	[CH3] + CS(=O)CC(=O)[N]CCl	93.9
dimethylamino	CN(C)CC(=O)N(C)CCl	CN(C)CC(=O)[N]CCl + [CH3]	94.0
methoxy	COCC(=O)N(C)CCl	COCC(=O)[N]CCl + [CH3]	94.1

substituent	molecule	product	bond dissociation enthalpy (kcal/mol)
dimethylamino	CC(CCN(C)C)S(C)(=O)=O	C[C](CCN(C)C)S(C)(=O)=O + [H]	95.2
phenyl	CC(CCc1ccccc1)S(C)(=O)=O	C[C](CCc1ccccc1)S(C)(=O)=O + [H]	96.0
acetoxy	CC(=O)OCCC(C)S(C)(=O)=O	C[C](CCOC(C)=O)S(C)(=O)=O + [H]	96.1
fluoro	CC(CCF)S(C)(=O)=O	C[C](CCF)S(C)(=O)=O + [H]	96.1
methylthio	CSCCC(C)S(C)(=O)=O	CSCC[C](C)S(C)(=O)=O + [H]	96.5
carboxy	CC(CCC(=O)O)S(C)(=O)=O	C[C](CCC(=O)O)S(C)(=O)=O + [H]	96.7
acetamido	CC(=O)NCCC(C)S(C)(=O)=O	C[C](CCNC(C)=O)S(C)(=O)=O + [H]	96.8
mercapto	CC(CCS)S(C)(=O)=O	C[C](CCS)S(C)(=O)=O + [H]	97.0